Computed electron affinities of radicals (gas phase, 298.15 K, from a machine-learned potential, ±2 kJ/mol)

| radical | anion | electron affinity (kJ/mol) |
| --- | --- | --- |
| O=C([CH]c1ccco1)SCc1ccccc1 | O=C([CH-]c1ccco1)SCc1ccccc1 | 214.7 |
| CP(C)C1CCC1[S] | CP(C)C1CCC1[S-] | 219.6 |
| N#CCC(=O)[CH]OC(F)(F)F | N#CCC(=O)[CH-]OC(F)(F)F | 268.5 |
| N#C[CH]C(=O)COC(F)(F)F | N#C[CH-]C(=O)COC(F)(F)F | 319.7 |
| [NH]C(=O)c1cccc(C(=O)NCCl)c1 | [NH-]C(=O)c1cccc(C(=O)NCCl)c1 | 335.2 |
| NC(=O)c1cccc(C(=O)[N]CCl)c1 | NC(=O)c1cccc(C(=O)[N-]CCl)c1 | 354.7 |
| [O]C(=O)N(CO)c1ccccc1 | O=C([O-])N(CO)c1ccccc1 | 381.7 |